Calculated isomers (gas phase, 298.15 K)

C10H17N2P (±2 kJ/mol)

isomer: relative enthalpy (kJ/mol)
CP(C)c1nccc(C(C)(C)C)n1: 0.0
Cc1c2c(cn1P(C)C)CNCC2: 24.5
CP(C)c1cncnc1C(C)(C)C: 25.3
C[P@@](CC(C)(C)C)c1cncnc1: 29.5
CP(C)[C@@H](CN)Cc1ccncc1: 36.7
Cc1cc([P@@](C)CC(C)C)cnn1: 109.2

C8H14N2 (±0.8 kJ/mol)

CC(C)(C)C/C=N/CC#N: 0.0
CC(C)(C)C/C=N\CC#N: 11.0

C9H14O (±0.8 kJ/mol)

C=CO[C@@H](C)/C=C/C(=C)C: 0.0
C=CO[C@@H](C)/C=C\C(=C)C: 13.1

C10H13N9O2S3 (±1.4 kJ/mol)

O=S(=O)(c1nc[nH]n1)[C@@]12CCN[C@]1(/C=N/c1nnsn1)CNCS2: 0.0
O=S(=O)(c1nc[nH]n1)[C@@]12CCN[C@]1(/C=N\c1nnsn1)CNCS2: 6.8
O=S(=O)(c1nc[nH]n1)[C@@]12CCN[C@@]1(/C=N/c1nnsn1)CNCS2: 30.5
O=S(=O)(c1nc[nH]n1)[C@@]12CCN[C@@]1(/C=N\c1nnsn1)CNCS2: 30.9